Torsional energies, calculated (isolated molecules, the rest relaxed at each angle, atoms numbered as in the SMILES, hydrogens last, ±0.4 kJ/mol)

C=C[C@@H]1C[C@@H]1C=O:

C4-C5-C6-O7 angle (degrees),energy (kJ/mol)
0,2
30,12
60,21
90,19
120,9
150,4
180,9
210,20
240,23
270,17
300,8
330,1

CC#C[C@@H]1CC[C@@H](C(C)=O)C1=O:

C6-C7-C8-C9 angle (degrees),energy (kJ/mol)
0,27
30,21
60,15
90,17
120,15
150,10
180,2
210,3
240,10
270,12
300,19
330,26

C=C/C=C/c1ccccc1:

C3-C4-C5-C6 angle (degrees),energy (kJ/mol)
0,0
30,2
60,10
90,17
120,10
150,2
180,0
210,2
240,10
270,17
300,10
330,2

CCc1cc([Si](C)(C)C)no1:

C1-C2-C3-C4 angle (degrees),energy (kJ/mol)
0,0
30,2
60,4
90,2
120,1
150,3
180,7
210,3
240,1
270,2
300,4
330,2

CC(=O)c1ccncn1:

C1-C2-C4-C5 angle (degrees),energy (kJ/mol)
0,23
30,24
60,27
90,26
120,15
150,4
180,0
210,4
240,15
270,26
300,27
330,24

CCc1ccco1:

C1-C2-C3-C4 angle (degrees),energy (kJ/mol)
0,0
30,2
60,5
90,2
120,0
150,4
180,8
210,4
240,0
270,2
300,5
330,2